**Calculated bond lengths and angles (isolated molecules, atoms numbered as in the SMILES, hydrogens last)**

C/N=C(/Cc1ccc(N)cc1)[Si](C)(C)C

{"bond": "C1-N2", "length_angstrom": 1.451}
{"bond": "N2=C3", "length_angstrom": 1.281}
{"bond": "C3-C4", "length_angstrom": 1.516}
{"bond": "C4-C5", "length_angstrom": 1.512}
{"bond": "C5:C6", "length_angstrom": 1.394}
{"bond": "C6:C7", "length_angstrom": 1.389}
{"bond": "C7:C8", "length_angstrom": 1.395}
{"bond": "C8-N9", "length_angstrom": 1.399}
{"bond": "C8:C10", "length_angstrom": 1.396}
{"bond": "C10:C11", "length_angstrom": 1.388}
{"bond": "C3-Si12", "length_angstrom": 1.920}
{"bond": "Si12-C13", "length_angstrom": 1.869}
{"bond": "Si12-C14", "length_angstrom": 1.873}
{"bond": "Si12-C15", "length_angstrom": 1.868}
{"bond": "C11:C5", "length_angstrom": 1.395}

{"angle": "C1-N2-C3", "value_degrees": 120.2}
{"angle": "N2-C3-C4", "value_degrees": 115.3}
{"angle": "N2-C3-Si12", "value_degrees": 127.6}
{"angle": "C4-C3-Si12", "value_degrees": 117.1}
{"angle": "C3-C4-C5", "value_degrees": 111.5}
{"angle": "C4-C5-C6", "value_degrees": 121.5}
{"angle": "C4-C5-C11", "value_degrees": 120.8}
{"angle": "C6-C5-C11", "value_degrees": 117.7}
{"angle": "C5-C6-C7", "value_degrees": 121.5}
{"angle": "C6-C7-C8", "value_degrees": 120.4}
{"angle": "C7-C8-N9", "value_degrees": 120.7}
{"angle": "C7-C8-C10", "value_degrees": 118.5}
{"angle": "N9-C8-C10", "value_degrees": 120.7}
{"angle": "C8-C10-C11", "value_degrees": 120.6}

C/N=C(\Cc1ccc(N)cc1)c1ccc(F)cc1

{"bond": "C1-N2", "length_angstrom": 1.454}
{"bond": "N2=C3", "length_angstrom": 1.278}
{"bond": "C3-C4", "length_angstrom": 1.512}
{"bond": "C4-C5", "length_angstrom": 1.514}
{"bond": "C5:C6", "length_angstrom": 1.394}
{"bond": "C6:C7", "length_angstrom": 1.388}
{"bond": "C7:C8", "length_angstrom": 1.396}
{"bond": "C8-N9", "length_angstrom": 1.397}
{"bond": "C8:C10", "length_angstrom": 1.395}
{"bond": "C10:C11", "length_angstrom": 1.389}
{"bond": "C3-C12", "length_angstrom": 1.488}
{"bond": "C12:C13", "length_angstrom": 1.399}
{"bond": "C13:C14", "length_angstrom": 1.385}
{"bond": "C14:C15", "length_angstrom": 1.385}
{"bond": "C15-F16", "length_angstrom": 1.343}
{"bond": "C15:C17", "length_angstrom": 1.380}
{"bond": "C17:C18", "length_angstrom": 1.391}
{"bond": "C11:C5", "length_angstrom": 1.393}
{"bond": "C18:C12", "length_angstrom": 1.396}

{"angle": "C1-N2-C3", "value_degrees": 119.5}
{"angle": "N2-C3-C4", "value_degrees": 124.7}
{"angle": "N2-C3-C12", "value_degrees": 117.6}
{"angle": "C4-C3-C12", "value_degrees": 117.7}
{"angle": "C3-C4-C5", "value_degrees": 113.3}
{"angle": "C4-C5-C6", "value_degrees": 120.2}
{"angle": "C4-C5-C11", "value_degrees": 122.0}
{"angle": "C6-C5-C11", "value_degrees": 117.8}
{"angle": "C5-C6-C7", "value_degrees": 121.4}
{"angle": "C6-C7-C8", "value_degrees": 120.4}
{"angle": "C7-C8-N9", "value_degrees": 120.7}
{"angle": "C7-C8-C10", "value_degrees": 118.5}
{"angle": "N9-C8-C10", "value_degrees": 120.8}
{"angle": "C8-C10-C11", "value_degrees": 120.6}

C/N=C(\Cc1ccc(N)cc1)c1cccs1

{"bond": "C1-N2", "length_angstrom": 1.453}
{"bond": "N2=C3", "length_angstrom": 1.279}
{"bond": "C3-C4", "length_angstrom": 1.511}
{"bond": "C4-C5", "length_angstrom": 1.512}
{"bond": "C5:C6", "length_angstrom": 1.394}
{"bond": "C6:C7", "length_angstrom": 1.388}
{"bond": "C7:C8", "length_angstrom": 1.396}
{"bond": "C8-N9", "length_angstrom": 1.398}
{"bond": "C8:C10", "length_angstrom": 1.395}
{"bond": "C10:C11", "length_angstrom": 1.388}
{"bond": "C3-C12", "length_angstrom": 1.465}
{"bond": "C12:C13", "length_angstrom": 1.373}
{"bond": "C13:C14", "length_angstrom": 1.419}
{"bond": "C14:C15", "length_angstrom": 1.367}
{"bond": "C15:S16", "length_angstrom": 1.710}
{"bond": "C11:C5", "length_angstrom": 1.393}
{"bond": "S16:C12", "length_angstrom": 1.721}

{"angle": "C1-N2-C3", "value_degrees": 119.5}
{"angle": "N2-C3-C4", "value_degrees": 126.2}
{"angle": "N2-C3-C12", "value_degrees": 117.4}
{"angle": "C4-C3-C12", "value_degrees": 116.5}
{"angle": "C3-C4-C5", "value_degrees": 113.1}
{"angle": "C4-C5-C6", "value_degrees": 120.3}
{"angle": "C4-C5-C11", "value_degrees": 121.7}
{"angle": "C6-C5-C11", "value_degrees": 117.9}
{"angle": "C5-C6-C7", "value_degrees": 121.4}
{"angle": "C6-C7-C8", "value_degrees": 120.4}
{"angle": "C7-C8-N9", "value_degrees": 120.7}
{"angle": "C7-C8-C10", "value_degrees": 118.5}
{"angle": "N9-C8-C10", "value_degrees": 120.7}
{"angle": "C8-C10-C11", "value_degrees": 120.6}

C/N=C(/Cc1ccc(OC)cc1)B(O)O

{"bond": "C1-N2", "length_angstrom": 1.452}
{"bond": "N2=C3", "length_angstrom": 1.279}
{"bond": "C3-C4", "length_angstrom": 1.518}
{"bond": "C4-C5", "length_angstrom": 1.512}
{"bond": "C5:C6", "length_angstrom": 1.393}
{"bond": "C6:C7", "length_angstrom": 1.393}
{"bond": "C7:C8", "length_angstrom": 1.394}
{"bond": "C8-O9", "length_angstrom": 1.359}
{"bond": "O9-C10", "length_angstrom": 1.415}
{"bond": "C8:C11", "length_angstrom": 1.395}
{"bond": "C11:C12", "length_angstrom": 1.386}
{"bond": "C3-B13", "length_angstrom": 1.594}
{"bond": "B13-O14", "length_angstrom": 1.361}
{"bond": "B13-O15", "length_angstrom": 1.359}
{"bond": "C12:C5", "length_angstrom": 1.398}

{"angle": "C1-N2-C3", "value_degrees": 119.8}
{"angle": "N2-C3-C4", "value_degrees": 116.2}
{"angle": "N2-C3-B13", "value_degrees": 127.7}
{"angle": "C4-C3-B13", "value_degrees": 116.0}
{"angle": "C3-C4-C5", "value_degrees": 111.0}
{"angle": "C4-C5-C6", "value_degrees": 120.2}
{"angle": "C4-C5-C12", "value_degrees": 121.9}
{"angle": "C6-C5-C12", "value_degrees": 117.9}
{"angle": "C5-C6-C7", "value_degrees": 121.6}
{"angle": "C6-C7-C8", "value_degrees": 119.6}
{"angle": "C7-C8-O9", "value_degrees": 124.5}
{"angle": "C7-C8-C11", "value_degrees": 119.6}
{"angle": "O9-C8-C11", "value_degrees": 115.9}
{"angle": "C8-O9-C10", "value_degrees": 116.9}

C/N=C(\Cc1ccc(OC)cc1)B(O)O

{"bond": "C1-N2", "length_angstrom": 1.451}
{"bond": "N2=C3", "length_angstrom": 1.284}
{"bond": "C3-C4", "length_angstrom": 1.516}
{"bond": "C4-C5", "length_angstrom": 1.511}
{"bond": "C5:C6", "length_angstrom": 1.391}
{"bond": "C6:C7", "length_angstrom": 1.394}
{"bond": "C7:C8", "length_angstrom": 1.392}
{"bond": "C8-O9", "length_angstrom": 1.361}
{"bond": "O9-C10", "length_angstrom": 1.414}
{"bond": "C8:C11", "length_angstrom": 1.395}
{"bond": "C11:C12", "length_angstrom": 1.385}
{"bond": "C3-B13", "length_angstrom": 1.584}
{"bond": "B13-O14", "length_angstrom": 1.352}
{"bond": "B13-O15", "length_angstrom": 1.362}
{"bond": "C12:C5", "length_angstrom": 1.397}

{"angle": "C1-N2-C3", "value_degrees": 121.0}
{"angle": "N2-C3-C4", "value_degrees": 126.3}
{"angle": "N2-C3-B13", "value_degrees": 112.8}
{"angle": "C4-C3-B13", "value_degrees": 120.9}
{"angle": "C3-C4-C5", "value_degrees": 110.6}
{"angle": "C4-C5-C6", "value_degrees": 120.5}
{"angle": "C4-C5-C12", "value_degrees": 121.4}
{"angle": "C6-C5-C12", "value_degrees": 118.1}
{"angle": "C5-C6-C7", "value_degrees": 121.5}
{"angle": "C6-C7-C8", "value_degrees": 119.6}
{"angle": "C7-C8-O9", "value_degrees": 124.5}
{"angle": "C7-C8-C11", "value_degrees": 119.7}
{"angle": "O9-C8-C11", "value_degrees": 115.9}
{"angle": "C8-O9-C10", "value_degrees": 116.8}

C/N=C(\Cc1ccc(OC)cc1)C1CCC1

{"bond": "C1-N2", "length_angstrom": 1.456}
{"bond": "N2=C3", "length_angstrom": 1.273}
{"bond": "C3-C4", "length_angstrom": 1.517}
{"bond": "C4-C5", "length_angstrom": 1.508}
{"bond": "C5:C6", "length_angstrom": 1.400}
{"bond": "C6:C7", "length_angstrom": 1.382}
{"bond": "C7:C8", "length_angstrom": 1.398}
{"bond": "C8-O9", "length_angstrom": 1.360}
{"bond": "O9-C10", "length_angstrom": 1.414}
{"bond": "C8:C11", "length_angstrom": 1.390}
{"bond": "C11:C12", "length_angstrom": 1.397}
{"bond": "C3-C13", "length_angstrom": 1.502}
{"bond": "C13-C14", "length_angstrom": 1.541}
{"bond": "C14-C15", "length_angstrom": 1.544}
{"bond": "C15-C16", "length_angstrom": 1.543}
{"bond": "C12:C5", "length_angstrom": 1.386}
{"bond": "C16-C13", "length_angstrom": 1.556}

{"angle": "C1-N2-C3", "value_degrees": 119.7}
{"angle": "N2-C3-C4", "value_degrees": 126.3}
{"angle": "N2-C3-C13", "value_degrees": 118.7}
{"angle": "C4-C3-C13", "value_degrees": 115.1}
{"angle": "C3-C4-C5", "value_degrees": 111.3}
{"angle": "C4-C5-C6", "value_degrees": 120.1}
{"angle": "C4-C5-C12", "value_degrees": 121.9}
{"angle": "C6-C5-C12", "value_degrees": 118.0}
{"angle": "C5-C6-C7", "value_degrees": 121.2}
{"angle": "C6-C7-C8", "value_degrees": 120.0}
{"angle": "C7-C8-O9", "value_degrees": 115.7}
{"angle": "C7-C8-C11", "value_degrees": 119.7}
{"angle": "O9-C8-C11", "value_degrees": 124.6}
{"angle": "C8-O9-C10", "value_degrees": 116.8}